Bond dissociation enthalpy by substituent, computed (isolated molecules, 298.15 K, from a machine-learned potential, ±2 kJ/mol)

substituent: molecule; product; bond dissociation enthalpy (kJ/mol)
- silyl: N#CC=C=C[SiH3]; N#CC=C=[C][SiH3] + [H]; 343
- 4-cyanophenyl: N#CC=C=Cc1ccc(C#N)cc1; N#CC=C=[C]c1ccc(C#N)cc1 + [H]; 350
- cyclobutyl: N#CC=C=CC1CCC1; N#CC=C=[C]C1CCC1 + [H]; 353
- benzyl: N#CC=C=CCc1ccccc1; N#CC=C=[C]Cc1ccccc1 + [H]; 361
- propargyl: C#CCC=C=CC#N; C#CC[C]=C=CC#N + [H]; 363
- H: C=C=CC#N; [CH]=C=CC#N + [H]; 369
- methoxycarbonyl: COC(=O)C=C=CC#N; COC(=O)[C]=C=CC#N + [H]; 379
- difluoromethyl: N#CC=C=CC(F)F; N#CC=C=[C]C(F)F + [H]; 381

- cyclobutyl: FC(F)(F)OCCC(Cl)C1CCC1; FC(F)(F)OC[CH]C(Cl)C1CCC1 + [H]; 418
- H: FC(F)(F)OCCCCl; FC(F)(F)OC[CH]CCl + [H]; 420
- methylthio: CSC(Cl)CCOC(F)(F)F; CSC(Cl)[CH]COC(F)(F)F + [H]; 423
- dihydroxyboryl: OB(O)C(Cl)CCOC(F)(F)F; OB(O)C(Cl)[CH]COC(F)(F)F + [H]; 423
- chloromethyl: FC(F)(F)OCCC(Cl)CCl; FC(F)(F)OC[CH]C(Cl)CCl + [H]; 424
- nitro: O=[N+]([O-])C(Cl)CCOC(F)(F)F; O=[N+]([O-])C(Cl)[CH]COC(F)(F)F + [H]; 425